Calculated bond dissociation enthalpies of CP(C)N1CC1CF (isolated molecules, 298.15 K, from a machine-learned potential, ±0.02 eV)

bond,radicals formed,bond dissociation enthalpy (eV)
C-P,[CH3] + C[P]N1CC1CF,3.149
N-P,C[P]C + FCC1C[N]1,3.200
C-C,CP(C)N1[CH]C1 + [CH2]F,4.196
C-H,CP(C)N1CC1[CH]F + [H],4.296
C-H,[CH2]P(C)N1CC1CF + [H],4.296
C-H,CP(C)N1C[C]1CF + [H],4.484
C-H,CP(C)N1[CH]C1CF + [H],4.544
C-F,[CH2]C1CN1P(C)C + [F],4.787